Computed conformers of Cc1ccc(P(C)C)s1 (isolated molecules, atoms numbered as in the SMILES, hydrogens last, ±0.1 kcal/mol)

conformer	shape	relative energy (kcal/mol)
1	C4-C5-P6-C7 130°	0.00
2	C4-C5-P6-C7 50°	1.51
3	C4-C5-P6-C7 59°	2.01